Deprotonation enthalpies (computed, isolated molecules, 298.15 K, machine-learned potential, ±0.02 eV):

O=C(O)CP[N+](=O)[O-]:

ion formed,atom,deprotonation enthalpy (eV)
O=C(O)[CH-]P[N+](=O)[O-],C,14.403

O=C(O)PCC(F)F:

ion formed,atom,deprotonation enthalpy (eV)
O=C([O-])PCC(F)F,O,14.193

O=C(O)PCCF:

ion formed,atom,deprotonation enthalpy (eV)
O=C([O-])PCCF,O,14.359